## Calculated acidities (isolated molecules, 298.15 K, from a machine-learned potential, ±3 kJ/mol)

### O=C(NCc1ccccc1)C(O)CC(F)(F)F

| ion formed | atom | deprotonation enthalpy (kJ/mol) |
| --- | --- | --- |
| O=C([N-]Cc1ccccc1)C(O)CC(F)(F)F | N | 1434.4 |
| O=C(NCc1ccccc1)C([O-])CC(F)(F)F | O | 1460.9 |
| O=C(NCc1ccccc1)[C-](O)CC(F)(F)F | C | 1521.2 |

### O=C(O)CC(C(=O)NCC1CC1)[N+](=O)[O-]

| ion formed | atom | deprotonation enthalpy (kJ/mol) |
| --- | --- | --- |
| O=C(O)C[C-](C(=O)NCC1CC1)[N+](=O)[O-] | C | 1330.7 |
| O=C([O-])CC(C(=O)NCC1CC1)[N+](=O)[O-] | O | 1348.3 |
| O=C(O)[CH-]C(C(=O)NCC1CC1)[N+](=O)[O-] | C | 1426.7 |
| O=C(O)CC(C(=O)[N-]CC1CC1)[N+](=O)[O-] | N | 1433.9 |

### O=C(O)CNC(=O)C(C[N+](=O)[O-])C(F)(F)F

| ion formed | atom | deprotonation enthalpy (kJ/mol) |
| --- | --- | --- |
| O=C(O)C[N-]C(=O)C(C[N+](=O)[O-])C(F)(F)F | N | 1355.2 |
| O=C([O-])CNC(=O)C(C[N+](=O)[O-])C(F)(F)F | O | 1359.2 |
| O=C(O)CNC(=O)C([CH-][N+](=O)[O-])C(F)(F)F | C | 1371.3 |
| O=C(O)CNC(=O)[C-](C[N+](=O)[O-])C(F)(F)F | C | 1411.8 |
| O=C(O)[CH-]NC(=O)C(C[N+](=O)[O-])C(F)(F)F | C | 1453.9 |

### O=CC(CCc1ccccc1)C(=O)NCBr

| ion formed | atom | deprotonation enthalpy (kJ/mol) |
| --- | --- | --- |
| O=C[C-](CCc1ccccc1)C(=O)NCBr | C | 1353.0 |

### O=CC(CO)C(=O)NCO

| ion formed | atom | deprotonation enthalpy (kJ/mol) |
| --- | --- | --- |
| O=C[C-](CO)C(=O)NCO | C | 1366.6 |
| O=CC(CO)C(=O)[N-]CO | N | 1421.3 |
| O=CC(CO)C(=O)NC[O-] | O | 1488.8 |

### O=CC(Cc1ccccc1)C(=O)NCS

| ion formed | atom | deprotonation enthalpy (kJ/mol) |
| --- | --- | --- |
| O=C[C-](Cc1ccccc1)C(=O)NCS | C | 1375.8 |
| O=CC(Cc1ccccc1)C(=O)NC[S-] | S | 1418.4 |
| O=CC(Cc1ccccc1)C(=O)[N-]CS | N | 1440.7 |